Calculated reaction thermochemistry (isolated molecules, 298.15 K, machine-learned potential, ±0.6 kcal/mol):

{"reaction": "ClCc1nnco1 + chlorine, ClCl -> ClCc1nnc(Cl)o1 + hydrogen chloride, Cl", "type": "chlorination of the aromatic ring", "heat_of_reaction_kcal_per_mol": -24.2}
{"reaction": "ClCc1nnco1 + chlorine, ClCl -> ClC(Cl)c1nnco1 + hydrogen chloride, Cl", "type": "chlorination of a saturated carbon", "heat_of_reaction_kcal_per_mol": -23.2}
{"reaction": "ClCc1nnco1 + methane, C -> chloromethane, CCl + Cc1nnco1", "type": "exchange of groups with methane", "heat_of_reaction_kcal_per_mol": -1.3}
{"reaction": "ClCc1nnco1 + water, O -> OCc1nnco1 + hydrogen chloride, Cl", "type": "exchange of chlorine for hydroxyl", "heat_of_reaction_kcal_per_mol": 3.8}
{"reaction": "ClCc1nnco1 + nitric acid, O[N+](=O)[O-] -> O=[N+]([O-])c1nnc(CCl)o1 + water, O", "type": "nitration of the aromatic ring with nitric acid", "heat_of_reaction_kcal_per_mol": -15.0}
{"reaction": "ClCc1nnno1 + water, O -> OCc1nnno1 + hydrogen chloride, Cl", "type": "exchange of chlorine for hydroxyl", "heat_of_reaction_kcal_per_mol": 3.0}
{"reaction": "ClCc1nnno1 + methane, C -> chloromethane, CCl + Cc1nnno1", "type": "exchange of groups with methane", "heat_of_reaction_kcal_per_mol": -3.0}
{"reaction": "ClCc1nnno1 + chlorine, ClCl -> ClC(Cl)c1nnno1 + hydrogen chloride, Cl", "type": "chlorination of a saturated carbon", "heat_of_reaction_kcal_per_mol": -22.2}
{"reaction": "Clc1cc[nH]c1 + nitric acid, O[N+](=O)[O-] -> O=[N+]([O-])c1[nH]ccc1Cl + water, O", "type": "nitration of the aromatic ring with nitric acid", "heat_of_reaction_kcal_per_mol": -27.8}
{"reaction": "Clc1cc[nH]c1 + chlorine, ClCl -> Clc1cc[nH]c1Cl + hydrogen chloride, Cl", "type": "chlorination of the aromatic ring", "heat_of_reaction_kcal_per_mol": -26.2}
{"reaction": "Clc1cc[nH]c1 + chlorine, ClCl -> Clc1c[nH]c(Cl)c1 + hydrogen chloride, Cl", "type": "chlorination of the aromatic ring", "heat_of_reaction_kcal_per_mol": -26.5}
{"reaction": "Clc1cc[nH]c1 + nitric acid, O[N+](=O)[O-] -> O=[N+]([O-])c1cc(Cl)c[nH]1 + water, O", "type": "nitration of the aromatic ring with nitric acid", "heat_of_reaction_kcal_per_mol": -29.7}
{"reaction": "Clc1ccsn1 + nitric acid, O[N+](=O)[O-] -> O=[N+]([O-])c1csnc1Cl + water, O", "type": "nitration of the aromatic ring with nitric acid", "heat_of_reaction_kcal_per_mol": -21.2}
{"reaction": "Clc1ccsn1 + chlorine, ClCl -> Clc1csnc1Cl + hydrogen chloride, Cl", "type": "chlorination of the aromatic ring", "heat_of_reaction_kcal_per_mol": -25.3}
{"reaction": "Clc1ccsn1 + chlorine, ClCl -> Clc1cc(Cl)sn1 + hydrogen chloride, Cl", "type": "chlorination of the aromatic ring", "heat_of_reaction_kcal_per_mol": -24.7}
{"reaction": "Clc1ccsn1 + nitric acid, O[N+](=O)[O-] -> O=[N+]([O-])c1cc(Cl)ns1 + water, O", "type": "nitration of the aromatic ring with nitric acid", "heat_of_reaction_kcal_per_mol": -21.8}
{"reaction": "Clc1cnn[nH]1 + nitric acid, O[N+](=O)[O-] -> O=[N+]([O-])c1nn[nH]c1Cl + water, O", "type": "nitration of the aromatic ring with nitric acid", "heat_of_reaction_kcal_per_mol": -21.1}
{"reaction": "Clc1cnn[nH]1 + chlorine, ClCl -> Clc1nn[nH]c1Cl + hydrogen chloride, Cl", "type": "chlorination of the aromatic ring", "heat_of_reaction_kcal_per_mol": -25.2}
{"reaction": "Clc1cnncn1 + chlorine, ClCl -> Clc1cnnc(Cl)n1 + hydrogen chloride, Cl", "type": "chlorination of the aromatic ring", "heat_of_reaction_kcal_per_mol": -27.7}
{"reaction": "Clc1cnncn1 + nitric acid, O[N+](=O)[O-] -> O=[N+]([O-])c1nncnc1Cl + water, O", "type": "nitration of the aromatic ring with nitric acid", "heat_of_reaction_kcal_per_mol": -18.6}
{"reaction": "Clc1cnncn1 + nitric acid, O[N+](=O)[O-] -> O=[N+]([O-])c1nncc(Cl)n1 + water, O", "type": "nitration of the aromatic ring with nitric acid", "heat_of_reaction_kcal_per_mol": -19.7}
{"reaction": "Clc1cnncn1 + chlorine, ClCl -> Clc1ncnnc1Cl + hydrogen chloride, Cl", "type": "chlorination of the aromatic ring", "heat_of_reaction_kcal_per_mol": -26.6}
{"reaction": "Clc1cnno1 + nitric acid, O[N+](=O)[O-] -> O=[N+]([O-])c1nnoc1Cl + water, O", "type": "nitration of the aromatic ring with nitric acid", "heat_of_reaction_kcal_per_mol": -18.4}
{"reaction": "Clc1cnno1 + chlorine, ClCl -> Clc1nnoc1Cl + hydrogen chloride, Cl", "type": "chlorination of the aromatic ring", "heat_of_reaction_kcal_per_mol": -23.5}
{"reaction": "Clc1conc1Cl + chlorine, ClCl -> Clc1noc(Cl)c1Cl + hydrogen chloride, Cl", "type": "chlorination of the aromatic ring", "heat_of_reaction_kcal_per_mol": -25.6}
{"reaction": "Clc1conc1Cl + nitric acid, O[N+](=O)[O-] -> O=[N+]([O-])c1onc(Cl)c1Cl + water, O", "type": "nitration of the aromatic ring with nitric acid", "heat_of_reaction_kcal_per_mol": -17.5}